## Acidities (calculated, gas phase, 298.15 K, ±2 kJ/mol)

### CSC1CCCCC1C=O

ion formed	atom	deprotonation enthalpy (kJ/mol)
CSC1CCCC[C-]1C=O	C	1479.6

### O=C(O)c1cc(O)cc([N+](=O)[O-])c1

ion formed	atom	deprotonation enthalpy (kJ/mol)
O=C([O-])c1cc(O)cc([N+](=O)[O-])c1	O	1374.8
O=C(O)c1cc([O-])cc([N+](=O)[O-])c1	O	1376.1

### OCC1CCCC(F)O1

ion formed	atom	deprotonation enthalpy (kJ/mol)
[O-]CC1CCCC(F)O1	O	1557.4

### COC(=O)CNc1cccc(Cl)c1

ion formed	atom	deprotonation enthalpy (kJ/mol)
COC(=O)C[N-]c1cccc(Cl)c1	N	1485.7
COC(=O)[CH-]Nc1cccc(Cl)c1	C	1497.5